## Conformers, computed (isolated molecules, atoms numbered as in the SMILES, hydrogens last, ±0.1 kcal/mol)

### NC[C@@H]1CC[C@@H](NN)[C@H]1OC(F)(F)F

| conformer | shape | ΔE (kcal/mol) |
| --- | --- | --- |
| 1 | H15-N1-C2-C3 -154°; N1-C2-C3-C4 64°; C5-C6-N7-N8 64°; C6-N7-N8-H26 89°; C6-C9-O10-C11 -98° | 0.00 |
| 2 | H15-N1-C2-C3 -153°; N1-C2-C3-C4 63°; C5-C6-N7-N8 -79°; C6-N7-N8-H26 85°; C6-C9-O10-C11 -105° | 0.05 |
| 3 | H15-N1-C2-C3 -178°; N1-C2-C3-C4 179°; C5-C6-N7-N8 -61°; C6-N7-N8-H26 32°; C6-C9-O10-C11 -149° | 1.61 |
| 4 | H15-N1-C2-C3 -171°; N1-C2-C3-C4 -66°; C5-C6-N7-N8 66°; C6-N7-N8-H26 38°; C6-C9-O10-C11 -97°; hydrogen bond N8-H···O10 2.26 Å | 2.16 |
| 5 | H15-N1-C2-C3 -67°; N1-C2-C3-C4 -59°; C5-C6-N7-N8 -60°; C6-N7-N8-H26 -85°; C6-C9-O10-C11 -149° | 2.17 |

### NC[C@@H]1CC[C@H](NN)[C@@H]1OC(F)(F)F

| conformer | shape | ΔE (kcal/mol) |
| --- | --- | --- |
| 1 | H15-N1-C2-C3 56°; N1-C2-C3-C4 -172°; C5-C6-N7-N8 174°; C6-N7-N8-H26 -149°; C6-C9-O10-C11 126° | 0.00 |
| 2 | H15-N1-C2-C3 61°; N1-C2-C3-C4 -61°; C5-C6-N7-N8 176°; C6-N7-N8-H26 38°; C6-C9-O10-C11 128° | 2.14 |
| 3 | H15-N1-C2-C3 -70°; N1-C2-C3-C4 -61°; C5-C6-N7-N8 77°; C6-N7-N8-H26 -86°; C6-C9-O10-C11 144° | 2.22 |
| 4 | H15-N1-C2-C3 -72°; N1-C2-C3-C4 -61°; C5-C6-N7-N8 165°; C6-N7-N8-H26 -33°; C6-C9-O10-C11 145° | 2.90 |
| 5 | H15-N1-C2-C3 -79°; N1-C2-C3-C4 51°; C5-C6-N7-N8 177°; C6-N7-N8-H26 92°; C6-C9-O10-C11 136° | 3.15 |

### NC[C@@H]1CC[C@@](O)(/C=N\O)C1

| conformer | shape | ΔE (kcal/mol) |
| --- | --- | --- |
| 1 | H12-N1-C2-C3 -144°; N1-C2-C3-C4 67°; C5-C6-O7-H21 -77°; C5-C6-C8-N9 60°; C8-N9-O10-H23 -180°; hydrogen bond O7-H···N1 1.94 Å | 0.00 |
| 2 | H12-N1-C2-C3 -74°; N1-C2-C3-C4 55°; C5-C6-O7-H21 -61°; C5-C6-C8-N9 55°; C8-N9-O10-H23 -180°; hydrogen bond O7-H···N1 1.90 Å | 0.19 |
| 3 | H12-N1-C2-C3 -97°; N1-C2-C3-C4 58°; C5-C6-O7-H21 -85°; C5-C6-C8-N9 -150°; C8-N9-O10-H23 11°; hydrogen bond O7-H···N1 1.84 Å; hydrogen bond O10-H···O7 1.73 Å | 1.06 |
| 4 | H12-N1-C2-C3 -44°; N1-C2-C3-C4 75°; C5-C6-O7-H21 -178°; C5-C6-C8-N9 -171°; C8-N9-O10-H23 178°; hydrogen bond O7-H···O10 2.02 Å | 2.65 |
| 5 | H12-N1-C2-C3 -69°; N1-C2-C3-C4 -180°; C5-C6-O7-H21 71°; C5-C6-C8-N9 -70°; C8-N9-O10-H23 -179°; hydrogen bond O7-H···O10 2.01 Å | 3.05 |